Computed binding of pairs of molecules (isolated molecules, best geometry found, against the relaxed molecules far apart, machine-learned potential, ±0.4 kJ/mol):

{"pair": "FC/C=C/CBr with O", "interaction_energy_kj_per_mol": -20}